# Computed conformers of NC(=O)[C@H]1[C@@H]2CCC[C@H]2C[C@H]1Cl (gas phase, atoms numbered as in the SMILES, hydrogens last, ±0.1 kcal/mol)

| conformer | shape | relative energy (kcal/mol) |
| --- | --- | --- |
| 1 | H13-N1-C2-O3 -16°; N1-C2-C4-C5 166° | 0.00 |
| 2 | H13-N1-C2-O3 164°; N1-C2-C4-C5 -11° | 0.10 |